# Conformers of CC(=O)OCC(=O)/C=C/CN (computed, gas phase, atoms numbered as in the SMILES, hydrogens last, ±0.4 kJ/mol)

conformer	shape	relative energy (kJ/mol)
1	C1-C2-O4-C5 -172°; C2-O4-C5-C6 75°; O4-C5-C6-O7 0°; C5-C6-C8-C9 176°; C8-C9-C10-N11 -6°	0.0
2	C1-C2-O4-C5 172°; C2-O4-C5-C6 -74°; O4-C5-C6-O7 -2°; C5-C6-C8-C9 179°; C8-C9-C10-N11 -1°	0.5
3	C1-C2-O4-C5 172°; C2-O4-C5-C6 -75°; O4-C5-C6-O7 1°; C5-C6-C8-C9 -1°; C8-C9-C10-N11 -126°	1.4
4	C1-C2-O4-C5 173°; C2-O4-C5-C6 -74°; O4-C5-C6-O7 -2°; C5-C6-C8-C9 180°; C8-C9-C10-N11 -119°	2.2
5	C1-C2-O4-C5 -180°; C2-O4-C5-C6 72°; O4-C5-C6-O7 -171°; C5-C6-C8-C9 -179°; C8-C9-C10-N11 -7°	3.3